Geometry of COC(=O)c1cccc(C=O)c1, C9H8O3, computed (isolated molecules, Å, at the energy minimum)

20
COC(=O)c1cccc(C=O)c1
C 3.5898 1.3833 -0.2901
O 2.1674 1.2722 -0.4160
C 1.6514 0.1611 0.1267
O 2.3158 -0.6820 0.6766
C 0.1738 0.0883 -0.0260
C -0.5583 1.0848 -0.6665
C -1.9423 0.9699 -0.7825
C -2.5947 -0.1363 -0.2623
C -1.8606 -1.1362 0.3799
C -2.5402 -2.3244 0.9408
O -3.7329 -2.5146 0.8821
C -0.4817 -1.0238 0.4981
H 3.8745 1.3921 0.7584
H 4.0773 0.5482 -0.7855
H 3.8505 2.3200 -0.7682
H -0.0450 1.9438 -1.0708
H -2.5039 1.7468 -1.2807
H -3.6670 -0.2483 -0.3401
H -1.8731 -3.0533 1.4334
H 0.0992 -1.7915 0.9925

Rotational constants (GHz): 2.480, 0.488, 0.409